Calculated torsional energies (gas phase, the rest relaxed at each angle, atoms numbered as in the SMILES, hydrogens last, from a machine-learned potential, ±0.4 kJ/mol):

c1ccc(C[C@@H]2CS2)cc1

| C4-C5-C6-C7 angle (degrees) | torsional energy (kJ/mol) |
| --- | --- |
| 0 | 7 |
| 60 | 9 |
| 120 | 12 |
| 180 | 5 |
| 240 | 9 |
| 300 | 5 |

ClC[C@@H]1C=CC1

| Cl1-C2-C3-C4 angle (degrees) | torsional energy (kJ/mol) |
| --- | --- |
| 0 | 21 |
| 60 | 5 |
| 120 | 23 |
| 180 | 1 |
| 240 | 18 |
| 300 | 2 |

CC(=O)CC1C=CC=C1

| C1-C2-C4-C5 angle (degrees) | torsional energy (kJ/mol) |
| --- | --- |
| 0 | 15 |
| 60 | 7 |
| 120 | 4 |
| 180 | 0 |
| 240 | 4 |
| 300 | 7 |

CC(C)(C)[SiH2]CC#N

| C2-Si5-C6-C7 angle (degrees) | torsional energy (kJ/mol) |
| --- | --- |
| 0 | 7 |
| 60 | 0 |
| 120 | 8 |
| 180 | 2 |
| 240 | 8 |
| 300 | 0 |

FC(F)[C@@H]1CCN1

| F1-C2-C4-C5 angle (degrees) | torsional energy (kJ/mol) |
| --- | --- |
| 0 | 25 |
| 60 | 9 |
| 120 | 21 |
| 180 | 0 |
| 240 | 13 |
| 300 | 8 |